Bond dissociation enthalpies (computed, gas phase, 298.15 K, some bonds left out, ±1.9 kJ/mol)

N#CCOC(=O)CCl

bond: radicals formed; bond dissociation enthalpy (kJ/mol)
C-C: [C]#N + [CH2]OC(=O)CCl; 476.1
C-O: N#CC[O] + O=[C]CCl; 408.8
C-H: N#CCOC(=O)[CH]Cl + hydrogen atom ([H]); 381.4
C-H: N#C[CH]OC(=O)CCl + hydrogen atom ([H]); 380.0
C-C: N#CCO[C]=O + [CH2]Cl; 371.9
C-O: [CH2]C#N + [O]C(=O)CCl; 319.6
C-Cl: [CH2]C(=O)OCC#N + chlorine atom ([Cl]); 315.2

N#CCOC(=O)CN

C-C: [C]#N + [CH2]OC(=O)CN; 477.9
N-H: N#CCOC(=O)C[NH] + hydrogen atom ([H]); 424.0
C-O: N#CC[O] + NC[C]=O; 416.8
C-H: N#C[CH]OC(=O)CN + hydrogen atom ([H]); 378.9
C-C: N#CCO[C]=O + [CH2]N; 371.5
C-N: [CH2]C(=O)OCC#N + amino radical ([NH2]); 344.5

N#CCOC(=O)CO

C-C: [C]#N + [CH2]OC(=O)CO; 475.9
O-H: N#CCOC(=O)C[O] + hydrogen atom ([H]); 458.0
C-O: N#CC[O] + O=[C]CO; 421.5
C-C: N#CCO[C]=O + [CH2]O; 385.0
C-H: N#C[CH]OC(=O)CO + hydrogen atom ([H]); 381.1
C-O: [CH2]C(=O)OCC#N + hydroxyl radical ([OH]); 375.8
C-H: N#CCOC(=O)[CH]O + hydrogen atom ([H]); 351.8
C-O: [CH2]C#N + [O]C(=O)CO; 329.1

NC(=O)CC(=O)OCO

N-H: [NH]C(=O)CC(=O)OCO + hydrogen atom ([H]); 478.4
O-H: NC(=O)CC(=O)OC[O] + hydrogen atom ([H]); 448.6
C-N: amino radical ([NH2]) + O=[C]CC(=O)OCO; 424.2
C-O: [CH2]OC(=O)CC(N)=O + hydroxyl radical ([OH]); 420.5
C-O: NC(=O)C[C]=O + [O]CO; 417.3
C-H: NC(=O)CC(=O)O[CH]O + hydrogen atom ([H]); 412.2
C-O: NC(=O)CC([O])=O + [CH2]O; 396.3
C-H: NC(=O)[CH]C(=O)OCO + hydrogen atom ([H]); 388.7
C-C: [CH2]C(N)=O + O=[C]OCO; 381.3
C-C: N[C]=O + [CH2]C(=O)OCO; 348.9